## Computed enthalpies of isomers (gas phase, 298.15 K)

### C12H10F3NO2 (±0.3 kcal/mol)

| isomer | ΔH relative to the lowest isomer listed (kcal/mol) |
| --- | --- |
| COC(=O)/C=C/C=N/c1ccc(C(F)(F)F)cc1 | 0.0 |
| COC(=O)/C=C\C=N\c1ccc(C(F)(F)F)cc1 | 1.0 |
| COC(=O)/C=C/C=N\c1ccc(C(F)(F)F)cc1 | 2.7 |
| COC(=O)/C=C\C=N/c1ccc(C(F)(F)F)cc1 | 4.5 |

### C3H7NOS (±0.16 kcal/mol)

| isomer | ΔH relative to the lowest isomer listed (kcal/mol) |
| --- | --- |
| OC[C@H]1N[C@@H]1S | 0.0 |
| OC[C@H]1N[C@H]1S | 3.0 |

### C3H3Br (±0.2 kcal/mol)

| isomer | ΔH relative to the lowest isomer listed (kcal/mol) |
| --- | --- |
| C=C=CBr | 0.0 |
| C#CCBr | 0.8 |
| CC#CBr | 3.6 |

### C5H9N3OS2 (±0.5 kcal/mol)

| isomer | ΔH relative to the lowest isomer listed (kcal/mol) |
| --- | --- |
| COc1nsnc1[C@H](N)SC | 0.0 |
| N#C[C@]1(O)C[C@@H](NN)SCS1 | 23.6 |

### C13H19N5O3S (±0.3 kcal/mol)

| isomer | ΔH relative to the lowest isomer listed (kcal/mol) |
| --- | --- |
| CN[C@H]1C[C@@H]1C(=O)[C@]1(C(=O)O)[C@H](N(C)C)c2nnsc2[C@H]1N | 0.0 |
| CN[C@H]1C[C@H]1C(=O)[C@]1(C(=O)O)[C@H](N(C)C)c2nnsc2[C@H]1N | 1.4 |
| CN[C@H]1C[C@H]1C(=O)[C@]1(C(=O)O)[C@@H](N)c2snnc2[C@@H]1N(C)C | 2.0 |
| CN[C@H]1C[C@H]1C(=O)[C@]1(C(=O)O)[C@H](N)c2snnc2[C@@H]1N(C)C | 5.3 |

### C4H9NO2 (±0.3 kcal/mol)

| isomer | ΔH relative to the lowest isomer listed (kcal/mol) |
| --- | --- |
| CC(=O)N[C@H](C)O | 0.0 |
| CC[C@H](N)C(=O)O | 2.0 |
| CCNC(=O)OC | 4.3 |
| NC(=O)CCCO | 4.4 |
| COC(=O)CCN | 12.8 |
| NC/C=C(\O)CO | 31.2 |
| O=CCNCCO | 36.0 |
| NCCOCC=O | 40.1 |
| CCCC(=O)NO | 40.4 |
| OC[C@H]1C[N@]1CO | 51.0 |
| CC(C)(C)[N+](=O)[O-] | 67.1 |
| CC[C@H](C)ON=O | 71.3 |